Conformers (calculated, gas phase, atoms numbered as in the SMILES, hydrogens last, from a machine-learned potential, ±0.1 kcal/mol):

COC(=O)c1nc(C#N)nc(C(=O)C(F)(F)F)n1:

conformer: shape | relative energy (kcal/mol)
1: C1-O2-C3-O4 0°; O2-C3-C5-N6 -179°; N10-C11-C12-O13 0°; C11-C12-C14-F15 180° | 0.00
2: C1-O2-C3-O4 0°; O2-C3-C5-N6 -1°; N10-C11-C12-O13 0°; C11-C12-C14-F15 -61° | 0.01
3: C1-O2-C3-O4 0°; O2-C3-C5-N6 180°; N10-C11-C12-O13 -180°; C11-C12-C14-F15 180° | 0.20
4: C1-O2-C3-O4 0°; O2-C3-C5-N6 0°; N10-C11-C12-O13 -180°; C11-C12-C14-F15 180° | 0.33

COC(=O)c1nc(/C(=N/O)C(C)C)cnc1OC(F)(F)F:

1: C1-O2-C3-O4 2°; O2-C3-C5-N6 -136°; N6-C7-C8-N9 149°; C8-N9-O10-H25 180°; C7-C8-C11-C12 -41° | 0.00
2: C1-O2-C3-O4 -1°; O2-C3-C5-N6 -38°; N6-C7-C8-N9 150°; C8-N9-O10-H25 180°; C7-C8-C11-C12 -44° | 0.05
3: C1-O2-C3-O4 -1°; O2-C3-C5-N6 -33°; N6-C7-C8-N9 172°; C8-N9-O10-H25 -180°; C7-C8-C11-C12 -59° | 0.35
4: C1-O2-C3-O4 -1°; O2-C3-C5-N6 -39°; N6-C7-C8-N9 -159°; C8-N9-O10-H25 -178°; C7-C8-C11-C12 118° | 0.72

COC(=O)c1nc(C(=O)C[C@H]2CC[C@H]3N[C@H](C#N)CC[C@H]3C2)no1:

1: C1-O2-C3-O4 0°; O2-C3-C5-N6 -2°; N6-C7-C8-O9 -2°; C7-C8-C10-C11 179°; C8-C10-C11-C12 -64°; C10 on C11 equatorial; N15 on C14 axial; C20 on C21 equatorial; C13 on C14 equatorial; C17 on C16 axial; C22 on C21 axial | 0.00
2: C1-O2-C3-O4 0°; O2-C3-C5-N6 -178°; N6-C7-C8-O9 -5°; C7-C8-C10-C11 -76°; C8-C10-C11-C12 178°; C10 on C11 equatorial; N15 on C14 axial; C20 on C21 equatorial; C13 on C14 equatorial; C17 on C16 axial; C22 on C21 axial | 0.35
3: C1-O2-C3-O4 0°; O2-C3-C5-N6 179°; N6-C7-C8-O9 -8°; C7-C8-C10-C11 -78°; C8-C10-C11-C12 174°; C10 on C11 equatorial; N15 on C14 axial; C20 on C21 equatorial; C13 on C14 equatorial; C17 on C16 axial; C22 on C21 axial | 0.37
4: C1-O2-C3-O4 0°; O2-C3-C5-N6 -175°; N6-C7-C8-O9 178°; C7-C8-C10-C11 -174°; C8-C10-C11-C12 71°; C10 on C11 equatorial; N15 on C14 axial; C20 on C21 equatorial; C13 on C14 equatorial; C17 on C16 axial; C22 on C21 axial | 0.64
5: C1-O2-C3-O4 0°; O2-C3-C5-N6 1°; N6-C7-C8-O9 164°; C7-C8-C10-C11 -94°; C8-C10-C11-C12 -68°; C10 on C11 equatorial; N15 on C14 axial; C20 on C21 equatorial; C13 on C14 equatorial; C17 on C16 axial; C22 on C21 axial | 1.23